Isomers, calculated (gas phase, 298.15 K)

C13H17FO (±3 kJ/mol)

| isomer | enthalpy above the lowest of these (kJ/mol) |
| --- | --- |
| CC(C)[C@H](CC=O)Cc1ccc(F)cc1 | 0 |
| CC(C)C[C@H](CC=O)c1ccc(F)cc1 | 2 |
| CC(C)(C)/C=C(\O)Cc1ccc(F)cc1 | 17 |
| Fc1ccc(OC2CCCCCC2)cc1 | 20 |
| CC(C)(C)CO/C=C\c1ccc(F)cc1 | 47 |
| CC(C)(C)/C=C/OCc1ccc(F)cc1 | 67 |
| OC[C@H](Cc1ccc(F)cc1)C1CCC1 | 71 |

C8H17NO (±0.8 kJ/mol)

| isomer | enthalpy above the lowest of these (kJ/mol) |
| --- | --- |
| CC(C)(C)[C@H]1C[C@@H](O)CN1 | 0 |
| CC(C)(C)[C@H]1C[C@H](O)CN1 | 5 |

C9H11ClS (±2 kJ/mol)

| isomer | enthalpy above the lowest of these (kJ/mol) |
| --- | --- |
| CCCc1cccc(S)c1Cl | 0 |
| CSc1cccc(CCCl)c1 | 9 |
| CSCCc1cccc(Cl)c1 | 14 |
| ClCc1ccc(C2CCC2)s1 | 103 |

C9H10O5 (±1 kJ/mol)

| isomer | enthalpy above the lowest of these (kJ/mol) |
| --- | --- |
| C=C/C=C(\OC(C)=O)C(=O)CC(=O)O | 0 |
| C=C/C=C(/OC(C)=O)C(=O)CC(=O)O | 8 |

C9H13N (±0.8 kJ/mol)

| isomer | enthalpy above the lowest of these (kJ/mol) |
| --- | --- |
| C#CC/C=C/[C@H]1C[C@H]1CN | 0 |
| C#CC/C=C\[C@H]1C[C@@H]1CN | 2 |
| C#CC/C=C/[C@H]1C[C@@H]1CN | 4 |
| C#CC/C=C\[C@H]1C[C@H]1CN | 7 |

C13H15NOS (±1.1 kJ/mol)

| isomer | enthalpy above the lowest of these (kJ/mol) |
| --- | --- |
| C[S@](=O)[C@@H]1CC[C@H](c2ccc(C#N)cc2)C1 | 0 |
| C[S@](=O)[C@H]1CC[C@H](c2ccc(C#N)cc2)C1 | 5 |
| C[S@](=O)[C@H]1CC[C@@H](c2ccc(C#N)cc2)C1 | 6 |
| C[S@](=O)[C@@H]1CC[C@@H](c2ccc(C#N)cc2)C1 | 7 |

C13H20N2OS2 (±1.2 kJ/mol)

| isomer | enthalpy above the lowest of these (kJ/mol) |
| --- | --- |
| CS[C@H]1CC[C@]2(NC(C)=O)S[C@H](C#N)CCC[C@H]12 | 0 |
| CS[C@H]1CC[C@]2(NC(C)=O)S[C@@H](C#N)CCC[C@H]12 | 4 |
| CS[C@H]1CC[C@]2(NC(C)=O)S[C@@H](C#N)CCC[C@@H]12 | 15 |
| CS[C@H]1CC[C@]2(NC(C)=O)S[C@H](C#N)CCC[C@@H]12 | 18 |

C10H11F3N2O2S (±3 kJ/mol)

| isomer | enthalpy above the lowest of these (kJ/mol) |
| --- | --- |
| O[C@H](OC(F)(F)F)c1cnc2c(c1)[C@@H](S)CCN2 | 0 |
| O=C(Nc1ccon1)[C@]1(C(F)(F)F)CCCCS1 | 126 |
| COc1c(C(F)(F)F)cnnc1O[C@H]1CCCS1 | 202 |
| COC[C@H]1C[C@@H]1/C=C(\OC(F)(F)F)c1csnn1 | 307 |